Conformers of C=C[C@@H](S/C=C\P(C)C)[C@H]1CO1, computed (gas phase, atoms numbered as in the SMILES, hydrogens last, ±0.004 eV):

{"conformer": "1", "shape": "C1-C2-C3-S4 115°; C2-C3-S4-C5 -179°; C3-S4-C5-C6 -171°; C5-C6-P7-C8 -178°; C2-C3-C10-C11 88°", "relative_energy_ev": 0.000}
{"conformer": "2", "shape": "C1-C2-C3-S4 10°; C2-C3-S4-C5 65°; C3-S4-C5-C6 166°; C5-C6-P7-C8 -81°; C2-C3-C10-C11 -28°", "relative_energy_ev": 0.007}
{"conformer": "3", "shape": "C1-C2-C3-S4 118°; C2-C3-S4-C5 -62°; C3-S4-C5-C6 167°; C5-C6-P7-C8 177°; C2-C3-C10-C11 93°", "relative_energy_ev": 0.014}
{"conformer": "4", "shape": "C1-C2-C3-S4 0°; C2-C3-S4-C5 -74°; C3-S4-C5-C6 -175°; C5-C6-P7-C8 -83°; C2-C3-C10-C11 -37°", "relative_energy_ev": 0.019}